Computed conformers (gas phase, atoms numbered as in the SMILES, hydrogens last, machine-learned potential, ±0.4 kJ/mol)

C=C(/C=C\C)CN

conformer	shape	energy above the lowest (kJ/mol)
1	C1-C2-C3-C4 49°; C1-C2-C6-N7 -116°; C2-C6-N7-H17 57°	0.00
2	C1-C2-C3-C4 46°; C1-C2-C6-N7 2°; C2-C6-N7-H17 -61°	0.62
3	C1-C2-C3-C4 46°; C1-C2-C6-N7 7°; C2-C6-N7-H17 67°	2.15
4	C1-C2-C3-C4 44°; C1-C2-C6-N7 -5°; C2-C6-N7-H17 174°	3.07
5	C1-C2-C3-C4 178°; C1-C2-C6-N7 106°; C2-C6-N7-H17 -175°	3.81

C=C(/C=C/C)OC(F)(F)F

conformer	shape	energy above the lowest (kJ/mol)
1	C1-C2-C3-C4 -180°; C1-C2-O6-C7 0°; C2-O6-C7-F8 -180°	0.00
2	C1-C2-C3-C4 -180°; C1-C2-O6-C7 -75°; C2-O6-C7-F8 -171°	2.03
3	C1-C2-C3-C4 33°; C1-C2-O6-C7 3°; C2-O6-C7-F8 178°	10.46
4	C1-C2-C3-C4 42°; C1-C2-O6-C7 -125°; C2-O6-C7-F8 167°	12.07
5	C1-C2-C3-C4 -34°; C1-C2-O6-C7 -78°; C2-O6-C7-F8 -173°	13.07

C=C(/C=C\C)OC(F)(F)F

conformer	shape	energy above the lowest (kJ/mol)
1	C1-C2-C3-C4 179°; C1-C2-O6-C7 0°; C2-O6-C7-F8 -61°	0.00
2	C1-C2-C3-C4 -174°; C1-C2-O6-C7 -84°; C2-O6-C7-F8 -173°	0.60
3	C1-C2-C3-C4 41°; C1-C2-O6-C7 4°; C2-O6-C7-F8 59°	1.07
4	C1-C2-C3-C4 47°; C1-C2-O6-C7 -129°; C2-O6-C7-F8 46°	1.88

C=C(/C=C/C)c1ccc(N)cc1

conformer	shape	energy above the lowest (kJ/mol)
1	C1-C2-C3-C4 180°; C1-C2-C6-C7 91°; C8-C9-N10-H22 -156°	0.00
2	C1-C2-C3-C4 41°; C1-C2-C6-C7 31°; C8-C9-N10-H22 -157°	1.79

C=C(/C=C\C)c1ccc(N)cc1

conformer	shape	energy above the lowest (kJ/mol)
1	C1-C2-C3-C4 -48°; C1-C2-C6-C7 149°; C8-C9-N10-H22 -27°	0.00
2	C1-C2-C3-C4 -151°; C1-C2-C6-C7 -135°; C8-C9-N10-H22 155°	1.57
3	C1-C2-C3-C4 43°; C1-C2-C6-C7 139°; C8-C9-N10-H22 157°	7.22

C=C(/C=C\C)c1cccs1

conformer	shape	energy above the lowest (kJ/mol)
1	C1-C2-C3-C4 50°; C1-C2-C6-C7 26°	0.00
2	C1-C2-C3-C4 145°; C1-C2-C6-C7 -41°	1.59